# Bonds broken and formed (computed, isolated molecules, 298.15 K, bond dissociation enthalpies in kJ/mol, machine-learned potential, ±2 kJ/mol)

CSCNC(=O)CCc1ccccc1 + chlorine, ClCl -> chlorobenzene, Clc1ccccc1 + CSCNC(=O)CCCl: ΔH -81 kJ/mol
  broken: C-C in CSCNC(=O)CCc1ccccc1 441, Cl-Cl in chlorine, ClCl 242
  formed: C-Cl in chlorobenzene, Clc1ccccc1 405, C-Cl in CSCNC(=O)CCCl 359

CSCNC(=O)CO + hydrogen, [H][H] -> O=CCO + CSCN: ΔH 45 kJ/mol
  broken: C-N in CSCNC(=O)CO 414, H-H in hydrogen, [H][H] 435
  formed: C-H in O=CCO 383, N-H in CSCN 421

CSCNC(=O)CP(=O)(O)O + hydrogen, [H][H] -> NC(=O)CP(=O)(O)O + dimethyl sulfide, CSC: ΔH -51 kJ/mol
  broken: N-C in CSCNC(=O)CP(=O)(O)O 388, H-H in hydrogen, [H][H] 435
  formed: N-H in NC(=O)CP(=O)(O)O 483, C-H in dimethyl sulfide, CSC 391

CSCNC(=O)C[N+](=O)[O-] + hydrogen chloride, Cl -> O=[N+]([O-])CCl + CSCNC=O: ΔH 71 kJ/mol
  broken: C-C in CSCNC(=O)C[N+](=O)[O-] 357, Cl-H in hydrogen chloride, Cl 431
  formed: C-Cl in O=[N+]([O-])CCl 323, C-H in CSCNC=O 394

CSCNC(C)=O + ammonia, N -> CC(=O)NCSCN + hydrogen, [H][H]: ΔH 72 kJ/mol
  broken: C-H in CSCNC(C)=O 395, N-H in ammonia, N 449
  formed: C-N in CC(=O)NCSCN 337, H-H in hydrogen, [H][H] 435

C[Si](C)(C)CC(=O)NCC#N + water, O -> N#CCO + C[Si](C)(C)CC(N)=O: ΔH 41 kJ/mol
  broken: C-N in C[Si](C)(C)CC(=O)NCC#N 357, O-H in water, O 496
  formed: C-O in N#CCO 348, N-H in C[Si](C)(C)CC(N)=O 464

C[Si](C)(C)CC(=O)NCC1CO1 + hydrogen peroxide, OO -> C[Si](C)(C)CC(=O)NCO + hydroxyoxirane, OC1CO1: ΔH -243 kJ/mol
  broken: C-C in C[Si](C)(C)CC(=O)NCC1CO1 379, O-O in hydrogen peroxide, OO 210
  formed: C-O in C[Si](C)(C)CC(=O)NCO 390, C-O in hydroxyoxirane, OC1CO1 442